**Enthalpies of homolysis of CC(=O)NC(CCS)C[N+](=O)[O-] (computed, gas phase, 298.15 K, from a machine-learned potential, ±2 kJ/mol)**

bond: radicals formed; enthalpy of homolysis (kJ/mol)
C-C: [CH3] + O=[C]NC(CCS)C[N+](=O)[O-]; 372
C-N: C[C]=O + [NH]C(CCS)C[N+](=O)[O-]; 409
C-N: CC([NH])=O + O=[N+]([O-])C[CH]CCS; 401
C-C: CC(=O)N[CH]C[N+](=O)[O-] + [CH2]CS; 342
C-C: [CH2]C(C[N+](=O)[O-])NC(C)=O + [CH2]S; 352
C-S: [CH2]CC(C[N+](=O)[O-])NC(C)=O + [SH]; 310
C-C: CC(=O)N[CH]CCS + [CH2][N+](=O)[O-]; 350
C-H: [CH2]C(=O)NC(CCS)C[N+](=O)[O-] + [H]; 412
N-H: CC(=O)[N]C(CCS)C[N+](=O)[O-] + [H]; 451
C-H: CC(=O)N[C](CCS)C[N+](=O)[O-] + [H]; 386
C-H: CC(=O)NC([CH]CS)C[N+](=O)[O-] + [H]; 405
C-H: CC(=O)NC(C[CH]S)C[N+](=O)[O-] + [H]; 395
S-H: CC(=O)NC(CC[S])C[N+](=O)[O-] + [H]; 364
C-H: CC(=O)NC([CH][N+](=O)[O-])CCS + [H]; 413
C-N: [CH2]C(CCS)NC(C)=O + O=[N+][O-]; 253